**Geometry, computed (isolated molecules, Å, at the energy minimum)**

C=CN1CC[C@@H](NC(C)=O)C1, C8H14N2O:

25
C8H14N2O
H 0.3242 0.1115 -2.2086
C -1.0190 0.5719 -0.5414
C 1.1788 -2.2607 -1.1012
H 1.1618 -3.6199 0.5323
H 0.9257 1.2141 -0.0269
C -0.3977 -1.4701 0.6085
C -0.4082 2.6031 0.6721
N 0.3883 -1.2481 -0.6019
C -0.3506 -0.3844 -1.5117
C 1.5171 -3.3892 -0.4606
C 0.7146 3.4243 1.2564
H -1.8418 1.1320 -0.9757
H -1.1123 -0.9288 -2.0837
H -1.6252 0.1352 1.5052
N -0.0324 1.5188 -0.0567
H 0.6959 3.3117 2.3388
H 0.2444 -1.3892 1.4866
O -1.5805 2.8949 0.8393
H 1.6946 3.1346 0.8838
H 1.5656 -2.0631 -2.0937
H -0.8328 -2.4751 0.6098
C -1.4870 -0.3852 0.5617
H -2.4429 -0.8216 0.2744
H 2.1871 -4.0873 -0.9353
H 0.5326 4.4708 1.0281

Rotational constants (GHz): 2.513, 0.571, 0.541

C=CN1CC[C@@H](S)C1, C6H11NS:

19
C6H11NS
H -2.5030 0.6979 -0.1357
H 0.5790 -0.2236 -2.3668
H 2.5765 -0.7706 -0.0089
H 0.4208 -1.8237 -0.1147
C 1.7662 -0.1462 0.3557
H -3.5269 -1.2563 0.8494
C -1.8881 -0.1336 0.1868
H -0.4938 1.9330 -0.9734
N -0.5495 0.0336 -0.0745
C 0.4304 -0.8979 0.4638
C 1.4665 1.0284 -0.5824
S 1.6317 0.6045 -2.3425
H -1.8787 -2.0681 1.0679
C 0.0275 1.3584 -0.2105
H 2.0481 0.2480 1.3329
H 0.1989 -1.1553 1.5028
H 2.1404 1.8679 -0.4272
H 0.0093 1.9193 0.7349
C -2.4555 -1.2157 0.7422

Rotational constants (GHz): 3.422, 1.067, 0.987

C=CN1CC[C@@H]([N+](=O)[O-])C1, C6H10N2O2:

20
C6H10N2O2
H -0.2872 -0.7941 1.2869
H 0.4920 2.6632 -0.1877
C -0.4752 0.8956 -1.0551
C 1.1097 0.7908 0.7506
H -1.4001 1.1817 -0.5440
N -0.1170 -0.4929 -0.8008
O 1.2465 1.2652 3.0232
C -0.9720 -1.4970 -1.2163
H -1.8042 -3.4103 -1.0646
N 0.5534 1.3603 2.0230
H -0.6583 -2.9442 0.3086
H -0.5916 1.0633 -2.1242
H 2.1782 0.7406 0.9223
H 1.2085 -1.3914 0.5535
H 1.5443 1.6250 -1.1652
H -1.4901 -1.2683 -2.1392
C 0.4709 -0.5912 0.5189
C 0.7137 1.6356 -0.4618
O -0.5666 1.8465 1.9845
C -1.1549 -2.6786 -0.6124

Rotational constants (GHz): 2.612, 0.879, 0.773

C=CN1CC[C@@H](c2ccccc2)C1, C12H15N:

28
C12H15N
C -1.3704 3.0204 -0.8418
C -0.1719 -2.5358 -0.3476
N -0.2082 -1.9793 0.9947
H 0.5529 -1.3856 3.5590
C 1.1465 1.9978 -1.3937
C 0.1949 1.1726 -0.7993
H -1.8225 1.0796 -0.0611
H -2.3532 3.4137 -0.6227
H -0.0277 -1.4370 -2.2388
C -0.4106 3.8353 -1.4357
C 0.3360 -0.6322 1.0140
H 0.3074 -3.1302 4.1245
H -0.3566 -3.8223 1.9096
H 0.7870 -3.0259 -0.5641
H 1.6025 3.9450 -2.1705
H -0.3467 0.0485 1.5273
H -0.6447 4.8618 -1.6794
C 0.8493 3.3204 -1.7109
C -0.3440 -1.2965 -1.2071
H 2.1310 1.6020 -1.6084
C -0.0851 -2.7898 2.0953
C 0.5172 -0.2591 -0.4704
H 1.5591 -0.4429 -0.7405
C 0.2901 -2.4063 3.3262
H -1.3893 -0.9869 -1.2020
H 1.2931 -0.6011 1.5468
C -1.0687 1.7025 -0.5262
H -0.9675 -3.2686 -0.4773

Rotational constants (GHz): 2.004, 0.399, 0.380

CC(=O)[C@@H]1CCN(C(F)(F)F)C1, C7H10F3NO:

22
C7H10F3NO
F -1.9921 -1.2490 2.0792
H 0.8337 2.3506 0.3899
H 0.4178 1.1440 -1.5312
H -0.2285 1.5785 2.3983
H 2.0398 -2.0762 -2.5261
H 0.3457 -0.0835 2.1357
C 1.3689 -1.2313 -2.4098
C 1.5970 -0.5684 -1.0763
H -0.5774 -1.2593 -0.0516
H 1.9945 1.0959 0.8611
F -2.6622 0.7353 2.5574
O 2.5232 -0.8725 -0.3594
C 0.9636 1.2872 0.5761
H 0.3330 -1.5568 -2.5062
C -0.7568 -0.2093 -0.3155
N -1.2192 0.5483 0.8487
H -1.4936 -0.1701 -1.1126
H 1.5532 -0.5067 -3.2039
C 0.5772 0.4852 -0.6772
C -0.0173 0.8259 1.6449
F -3.3221 -0.2296 0.7348
C -2.2786 -0.0383 1.5435

Rotational constants (GHz): 1.904, 0.529, 0.482

CC(=O)[C@@H]1CCN(C)C1, C7H13NO:

22
C7H13NO
H 0.6222 -1.0700 -1.3648
H -1.0243 -0.4479 1.8736
H -0.1774 1.1574 -1.5343
H -1.9730 -2.9449 0.5898
C -1.5669 -0.3076 0.9242
C 0.2460 -0.6526 -0.4315
H -1.1123 1.8186 1.1260
C -0.0089 0.8694 -0.4958
H 2.6420 0.5762 -1.2095
O 1.2323 2.1824 1.0786
H 0.9805 -0.8742 0.3643
H -0.5791 -3.2079 -0.4606
H -2.6244 -0.4943 1.1044
C 2.4139 1.5966 -0.9004
H -2.0998 1.3990 -0.2831
H 2.1908 2.1637 -1.8050
C -1.2776 1.0748 0.3508
C 1.2101 1.6177 0.0073
H 3.2690 2.0350 -0.3961
N -1.0544 -1.2083 -0.1007
H -0.3318 -2.6987 1.2240
C -0.9769 -2.5846 0.3388

Rotational constants (GHz): 3.162, 1.061, 0.907